Heats of reaction (calculated, isolated molecules, 298.15 K, machine-learned potential, ±0.8 kcal/mol)

reaction	type	heat of reaction (kcal/mol)
C#CCc1cccc(OS(C)(=O)=O)c1 + C = C#C + CCc1cccc(OS(C)(=O)=O)c1	exchange of groups with methane	6.0
C#Cc1cccc(CCC#N)c1 + O[N+](=O)[O-] = C#Cc1cccc(CCC#N)c1[N+](=O)[O-] + O	nitration of the aromatic ring with nitric acid	-25.6
C#Cc1cccc(CCC(=O)O)c1 + CN = C#Cc1cccc(CCC(=O)NC)c1 + O	condensation of the acid with methylamine	-7.2